## Computed conformers (isolated molecules, atoms numbered as in the SMILES, hydrogens last, machine-learned potential, ±0.1 kcal/mol)

### FC(F)(F)[P@@H]CBr

conformer  shape                                 ΔE (kcal/mol)
1          F1-C2-P5-C6 -171°; C2-P5-C6-Br7 166°  0.00
2          F1-C2-P5-C6 -160°; C2-P5-C6-Br7 -84°  0.83

### FC(F)(F)[P@@H]CS

conformer  shape                                                   ΔE (kcal/mol)
1          F1-C2-P5-C6 -49°; C2-P5-C6-S7 167°; P5-C6-S7-H11 61°    0.00
2          F1-C2-P5-C6 -44°; C2-P5-C6-S7 -83°; P5-C6-S7-H11 66°    0.46
3          F1-C2-P5-C6 -158°; C2-P5-C6-S7 -79°; P5-C6-S7-H11 -56°  1.17
4          F1-C2-P5-C6 69°; C2-P5-C6-S7 168°; P5-C6-S7-H11 177°    1.73
5          F1-C2-P5-C6 -43°; C2-P5-C6-S7 -87°; P5-C6-S7-H11 174°   2.28

### FC(F)(F)[P@@H]Cc1ccc(Cl)cc1

conformer  shape                                                 ΔE (kcal/mol)
1          F1-C2-P5-C6 -49°; C2-P5-C6-C7 164°; P5-C6-C7-C8 82°   0.00
2          F1-C2-P5-C6 -40°; C2-P5-C6-C7 -76°; P5-C6-C7-C8 102°  0.34

### FC(F)(F)c1ccc(C[P@@H]C2CC2)cc1

conformer  shape                                                                           ΔE (kcal/mol)
1          F1-C2-C5-C6 -153°; C7-C8-C9-P10 94°; C8-C9-P10-C11 -50°; C9-P10-C11-C12 -158°   0.00
2          F1-C2-C5-C6 155°; C7-C8-C9-P10 -100°; C8-C9-P10-C11 71°; C9-P10-C11-C12 -162°   0.56
3          F1-C2-C5-C6 -150°; C7-C8-C9-P10 93°; C8-C9-P10-C11 -167°; C9-P10-C11-C12 -163°  1.13
4          F1-C2-C5-C6 -81°; C7-C8-C9-P10 -98°; C8-C9-P10-C11 72°; C9-P10-C11-C12 63°      1.41